# Bonds broken and formed, computed (isolated molecules, 298.15 K, bond dissociation enthalpies in kcal/mol, machine-learned potential, ±0.6 kcal/mol)

CN(C[N+](=O)[O-])C1CCCC1C(F)(F)F + chloromethane, CCl -> methane, C + CN(C[N+](=O)[O-])C1(Cl)CCCC1C(F)(F)F
Broken: H-C in CN(C[N+](=O)[O-])C1CCCC1C(F)(F)F 91.1, C-Cl in chloromethane, CCl 83.6
Formed: H-C in methane, C 104.7, C-Cl in CN(C[N+](=O)[O-])C1(Cl)CCCC1C(F)(F)F 75.9
ΔH = 174.7 - 180.6 = -5.9 kcal/mol